## Calculated bond lengths and angles (isolated molecules, atoms numbered as in the SMILES, hydrogens last)

### CC(C)(C)c1cccc2cc(S)[nH]c12

| bond | length (Å) |
| --- | --- |
| C1-C2 | 1.535 |
| C2-C3 | 1.534 |
| C2-C4 | 1.528 |
| C2-C5 | 1.524 |
| C5:C6 | 1.388 |
| C6:C7 | 1.408 |
| C7:C8 | 1.377 |
| C8:C9 | 1.401 |
| C9:C10 | 1.430 |
| C10:C11 | 1.367 |
| C11-S12 | 1.749 |
| C11:N13 | 1.380 |
| N13:C14 | 1.377 |
| C14:C5 | 1.411 |
| C14:C9 | 1.415 |

| angle | value (degrees) |
| --- | --- |
| C1-C2-C3 | 110.3 |
| C1-C2-C4 | 107.2 |
| C1-C2-C5 | 110.1 |
| C3-C2-C4 | 107.3 |
| C3-C2-C5 | 110.1 |
| C4-C2-C5 | 111.8 |
| C2-C5-C6 | 122.7 |
| C2-C5-C14 | 122.3 |
| C6-C5-C14 | 115.0 |
| C5-C6-C7 | 123.1 |
| C6-C7-C8 | 121.2 |
| C7-C8-C9 | 118.1 |
| C8-C9-C10 | 132.7 |
| C8-C9-C14 | 119.8 |

### CC(C)c1cc2cccc(C(=O)O)c2[nH]1

| bond | length (Å) |
| --- | --- |
| C1-C2 | 1.529 |
| C2-C3 | 1.529 |
| C2-C4 | 1.494 |
| C4:C5 | 1.369 |
| C5:C6 | 1.434 |
| C6:C7 | 1.397 |
| C7:C8 | 1.389 |
| C8:C9 | 1.398 |
| C9:C10 | 1.393 |
| C10-C11 | 1.465 |
| C11=O12 | 1.215 |
| C11-O13 | 1.346 |
| C10:C14 | 1.400 |
| C14:N15 | 1.363 |
| N15:C4 | 1.382 |
| C14:C6 | 1.414 |

| angle | value (degrees) |
| --- | --- |
| C1-C2-C3 | 110.8 |
| C1-C2-C4 | 111.4 |
| C3-C2-C4 | 111.4 |
| C2-C4-C5 | 129.9 |
| C2-C4-N15 | 121.2 |
| C5-C4-N15 | 108.9 |
| C4-C5-C6 | 107.4 |
| C5-C6-C7 | 134.8 |
| C5-C6-C14 | 106.4 |
| C7-C6-C14 | 118.8 |
| C6-C7-C8 | 119.3 |
| C7-C8-C9 | 121.2 |
| C8-C9-C10 | 120.9 |
| C9-C10-C11 | 123.4 |